## Bond dissociation enthalpies of C#CCN(C)[N+](=O)[O-] (calculated, gas phase, 298.15 K, ±0.5 kcal/mol)

{"bond": "C-C", "radicals_formed": "[C]#C + [CH2]N(C)[N+](=O)[O-]", "bond_dissociation_enthalpy_kcal_per_mol": 115.2}
{"bond": "C-N", "radicals_formed": "C#C[CH2] + C[N][N+](=O)[O-]", "bond_dissociation_enthalpy_kcal_per_mol": 71.6}
{"bond": "C-N", "radicals_formed": "C#CC[N][N+](=O)[O-] + [CH3] (methyl radical)", "bond_dissociation_enthalpy_kcal_per_mol": 86.7}
{"bond": "C-H", "radicals_formed": "[C]#CCN(C)[N+](=O)[O-] + [H] (hydrogen atom)", "bond_dissociation_enthalpy_kcal_per_mol": 133.5}
{"bond": "C-H", "radicals_formed": "C#C[CH]N(C)[N+](=O)[O-] + [H] (hydrogen atom)", "bond_dissociation_enthalpy_kcal_per_mol": 83.0}
{"bond": "C-H", "radicals_formed": "C#CCN([CH2])[N+](=O)[O-] + [H] (hydrogen atom)", "bond_dissociation_enthalpy_kcal_per_mol": 95.3}
{"bond": "N-N", "radicals_formed": "C#CC[N]C + O=[N+][O-]", "bond_dissociation_enthalpy_kcal_per_mol": 47.6}